Vibrations (calculated, isolated molecules, harmonic):

CN[C@H]1[C@@H](C#N)CNN1C(C)(C)C, C9H18N4

Harmonic vibrations (cm^-1): 60, 84, 105, 120, 158, 196, 206, 230, 248, 266, 280, 291, 306, 320, 360, 381, 396, 428, 473, 495, 549, 595, 679, 731, 745, 819, 838, 870, 905, 932, 943, 947, 962, 979, 1016, 1030, 1050, 1057, 1106, 1120, 1149, 1164, 1169, 1206, 1248, 1258, 1269, 1279, 1294, 1324, 1340, 1362, 1387, 1393, 1402, 1426, 1461, 1479, 1481, 1485, 1491, 1495, 1502, 1504, 1509, 1512, 1526, 1529, 2286, 2981, 2992, 3031, 3040, 3046, 3062, 3070, 3102, 3103, 3116, 3120, 3123, 3130, 3131, 3136, 3138, 3487, 3528
Zero-point energy: 7.473 eV
Entropy at 298.15 K (vibrations below 60 cm^-1 counted as 60): 479.5 J/(mol K)
Rotational constants (GHz): 1.222, 0.643, 0.516

C=CO[C@H](C#CC)/C=C/[Si](C)(C)C, C11H18OSi

Harmonic vibrations (cm^-1): 9, 18, 38, 63, 67, 84, 116, 130, 153, 170, 176, 177, 185, 198, 207, 224, 258, 278, 300, 335, 363, 399, 511, 526, 619, 640, 677, 702, 703, 707, 725, 747, 777, 802, 835, 855, 865, 868, 893, 965, 988, 1008, 1012, 1056, 1057, 1113, 1178, 1224, 1235, 1288, 1288, 1295, 1324, 1338, 1349, 1361, 1419, 1448, 1458, 1461, 1462, 1470, 1471, 1479, 1491, 1492, 1669, 1678, 2315, 3027, 3027, 3028, 3030, 3050, 3095, 3108, 3110, 3111, 3114, 3115, 3115, 3125, 3126, 3153, 3179, 3207, 3273
Zero-point energy: 6.992 eV
Entropy at 298.15 K (vibrations below 60 cm^-1 counted as 60): 579.8 J/(mol K)
Rotational constants (GHz): 0.974, 0.304, 0.257